# Reaction energies, calculated (isolated molecules, 298.15 K, from a machine-learned potential, ±2 kJ/mol)

{"reaction": "CS(=O)C=C=CCF + C=CC=C ⇌ CS(=O)C=C1CC=CCC1CF", "type": "Diels-Alder reaction with 1,3-butadiene", "heat_of_reaction_kj_per_mol": -222.7, "delta_g_kj_per_mol": -158.3}
{"reaction": "CS(=O)C=C=CCF + O ⇌ CS(=O)C=C(O)CCF", "type": "addition of water to the C=C bond", "heat_of_reaction_kj_per_mol": -151.5, "delta_g_kj_per_mol": -99.2}
{"reaction": "CSC=C=CC(C)(C)C + ClCl ⇌ CC(C)(C)C=C=CSCCl + Cl", "type": "chlorination of a saturated carbon", "heat_of_reaction_kj_per_mol": -112.7, "delta_g_kj_per_mol": -108.1}
{"reaction": "CSC=C=CC(C)(C)C + O ⇌ CSC=CC(O)C(C)(C)C", "type": "addition of water to the C=C bond", "heat_of_reaction_kj_per_mol": -82.4, "delta_g_kj_per_mol": -33.8}
{"reaction": "CSC=C=CCCl + [H][H] ⇌ CSCC=CCCl", "type": "hydrogenation of the C=C bond", "heat_of_reaction_kj_per_mol": -165.1, "delta_g_kj_per_mol": -128.2}
{"reaction": "CSC=C=CCCl + Cl ⇌ CSC=C(Cl)CCCl", "type": "addition of hydrogen chloride to the C=C bond", "heat_of_reaction_kj_per_mol": -111.3, "delta_g_kj_per_mol": -65.8}
{"reaction": "CSC=C=CO + Br ⇌ CSC=C(Br)CO", "type": "addition of hydrogen bromide to the C=C bond", "heat_of_reaction_kj_per_mol": -106.1, "delta_g_kj_per_mol": -61.9}
{"reaction": "CSC=C=CO + OO ⇌ CS(=O)C=C=CO + O", "type": "oxidation of the sulfur atom with hydrogen peroxide", "heat_of_reaction_kj_per_mol": -197.9, "delta_g_kj_per_mol": -192.9}
{"reaction": "ClCC=C=CC1CO1 + O ⇌ OC(=CCCl)CC1CO1", "type": "addition of water to the C=C bond", "heat_of_reaction_kj_per_mol": -123.6, "delta_g_kj_per_mol": -71.4}
{"reaction": "ClCC=C=CC1CO1 + C ⇌ C=C=CCCl + CC1CO1", "type": "exchange of groups with methane", "heat_of_reaction_kj_per_mol": 15.5, "delta_g_kj_per_mol": 7.9}
{"reaction": "FC=C=CCF + C ⇌ CC=C=CF + CF", "type": "exchange of groups with methane", "heat_of_reaction_kj_per_mol": 13.5, "delta_g_kj_per_mol": 9.1}
{"reaction": "FC=C=CCF + BrBr ⇌ FC=C(Br)C(Br)CF", "type": "addition of bromine to the C=C bond", "heat_of_reaction_kj_per_mol": -171.3, "delta_g_kj_per_mol": -120.4}
{"reaction": "FC=C=CS + Cl ⇌ FCC(Cl)=CS", "type": "addition of hydrogen chloride to the C=C bond", "heat_of_reaction_kj_per_mol": -130.0, "delta_g_kj_per_mol": -81.9}
{"reaction": "FC=C=CS + BrBr ⇌ FC(Br)C(Br)=CS", "type": "addition of bromine to the C=C bond", "heat_of_reaction_kj_per_mol": -178.2, "delta_g_kj_per_mol": -126.5}
{"reaction": "N#CC=C=CC(F)F + C ⇌ C=C=CC(F)F + CC#N", "type": "exchange of groups with methane", "heat_of_reaction_kj_per_mol": -5.5, "delta_g_kj_per_mol": -10.0}
{"reaction": "N#CC=C=CC(F)F + Br ⇌ N#CC(Br)C=CC(F)F", "type": "addition of hydrogen bromide to the C=C bond", "heat_of_reaction_kj_per_mol": -98.4, "delta_g_kj_per_mol": -51.9}